Geometry (computed, isolated molecules, Å, at the energy minimum):

27
C10H14O3
H -2.7054 1.8293 1.9508
H 0.0842 -3.4390 -1.2826
H -1.4747 -1.2997 -2.8945
C 0.4108 -1.2936 -1.7301
H 4.2253 -1.8443 -0.6853
H 0.9143 -0.7186 -2.4953
C -1.0285 -1.6499 -1.9768
C 0.0324 -2.7071 -2.0752
C -1.7524 2.3409 2.0009
O -1.3715 -0.2571 0.9971
C 0.8590 -1.0062 -0.3329
C 2.3294 -1.1637 -0.0944
H 0.1497 2.5594 1.0487
H -0.8912 4.2966 2.5291
O -1.1617 2.3339 3.3012
H -1.2123 2.4820 -0.0637
C -0.8091 2.0774 0.8681
H 2.6815 -0.7822 0.8565
H 0.3003 -1.6353 0.3630
H 2.8544 -2.1372 -1.8898
H -2.5333 3.9585 3.2799
H -1.6837 -1.6713 -1.1198
C 3.1802 -1.7429 -0.9380
C -0.5981 0.5991 0.6519
C -1.6555 3.5713 2.7802
O 0.5552 0.3758 0.0041
H 0.3005 -3.0761 -3.0530
SMILES: C=C[C@@H](OC(=O)C[C@@H]1CO1)C1CC1

27
C10H14O3
O -2.5995 -1.9665 0.1907
H 1.9797 0.9059 1.5179
H 1.3720 0.1589 -1.3890
H 0.0069 -2.4079 0.4406
C 1.0826 -2.4631 0.3506
H -3.0075 0.2181 -1.3097
C -0.9642 0.5102 -0.8922
O -0.1290 -0.0294 0.0051
H -2.6797 1.4113 -0.0612
H -4.5808 -1.2837 -0.1683
H 3.5022 1.2932 -1.1474
H 2.8895 -1.4921 -0.0947
H -4.2309 -1.8359 1.5490
C 3.2037 1.6497 -0.1721
C 1.9284 2.4407 -0.0840
H 1.3741 2.6007 -0.9967
C 1.2753 -0.0463 -0.3209
H 1.5595 -3.4108 0.5538
C -3.8536 -1.4267 0.6213
O -0.6298 1.0186 -1.9309
C 1.9783 1.0361 0.4439
C -2.6434 -0.6087 0.6322
H 1.8830 3.2447 0.6337
H 4.0178 1.9156 0.4835
C 1.8123 -1.4087 -0.0063
C -2.4007 0.4212 -0.4292
H -2.1463 -0.4452 1.5802
SMILES: C=C[C@@H](OC(=O)C[C@H]1CO1)C1CC1

25
C8H12O4S
O -2.4209 0.7753 1.1833
H -3.2593 1.7811 -0.4905
H -2.2553 2.8560 1.4841
C 0.4128 0.6738 1.1666
H -0.3571 -2.6088 1.1238
H 1.6944 -0.0171 -2.5010
O -0.9911 -1.1832 -2.0683
H 1.6378 -1.2741 0.3282
C -1.7253 2.0129 1.0539
C 2.1089 -0.5257 -1.6397
S -0.1245 -1.9722 -1.1584
O 0.8076 -0.0601 2.0311
C -1.0244 -2.1829 0.3763
H 4.0548 -0.7056 -2.4205
O 0.5273 0.4150 -0.1568
C -2.3221 1.3849 -0.1223
C -0.2516 2.0054 1.3924
H 0.2572 2.7656 0.7986
C 1.1561 -0.8084 -0.5310
H -0.1246 2.2402 2.4465
C 3.3859 -0.8979 -1.5950
H -1.4326 -1.2310 0.7104
H -1.7150 0.8394 -0.8319
H 3.7923 -1.4066 -0.7309
H -1.8313 -2.8761 0.1510
SMILES: C=C[C@@H](OC(=O)C[C@H]1CO1)[S@@](C)=O